## Calculated isomers (gas phase, 298.15 K)

### C8H10OS (±1.9 kJ/mol)

isomer: relative enthalpy (kJ/mol)
- C#CC/C=C/C(=O)CSC: 0
- C=C[C@@H](O)S/C=C\C#CC: 39

### C10H20O (±0.9 kJ/mol)

- CO[C@@H]1CCCC[C@H]1C(C)C: 0
- CO[C@@H]1CCCC[C@@H]1C(C)C: 12

### C12H19NSi (±1 kJ/mol)

- C[Si](C)(C)[C@@H]1N[C@H]1Cc1ccccc1: 0
- C[Si](C)(C)[C@@H]1N[C@@H]1Cc1ccccc1: 12

### C12H15F3 (±3 kJ/mol)

- CC(C)(C)c1cccc(CC(F)(F)F)c1: 0
- CC(C)c1cccc(CCC(F)(F)F)c1: 1
- CC(C)CCc1cccc(C(F)(F)F)c1: 17
- CC(C)(C)[C@@H](c1ccccc1)C(F)(F)F: 20
- CCCCCc1ccc(C(F)(F)F)cc1: 23